# Computed electron affinities of radicals (gas phase, 298.15 K, from a machine-learned potential, ±3 kJ/mol)

radical: anion, electron affinity (kJ/mol)
CO[CH]C(=O)Nc1cccc(N(C)C)c1: CO[CH-]C(=O)Nc1cccc(N(C)C)c1, 140.5
COCC(=O)[N]c1cccc(N(C)C)c1: COCC(=O)[N-]c1cccc(N(C)C)c1, 265.5